## Computed conformers of CCCOC(=O)OCCc1ccccc1 (gas phase, atoms numbered as in the SMILES, hydrogens last, ±0.4 kJ/mol)

conformer: shape | relative energy (kJ/mol)
- 1: C1-C2-C3-O4 63°; C2-C3-O4-C5 -179°; C3-O4-C5-O6 0°; O4-C5-O7-C8 -179°; C5-O7-C8-C9 80° | 0.0
- 2: C1-C2-C3-O4 -64°; C2-C3-O4-C5 170°; C3-O4-C5-O6 2°; O4-C5-O7-C8 169°; C5-O7-C8-C9 -100° | 0.0
- 3: C1-C2-C3-O4 -63°; C2-C3-O4-C5 179°; C3-O4-C5-O6 0°; O4-C5-O7-C8 -178°; C5-O7-C8-C9 81° | 0.0
- 4: C1-C2-C3-O4 180°; C2-C3-O4-C5 180°; C3-O4-C5-O6 -1°; O4-C5-O7-C8 178°; C5-O7-C8-C9 -81° | 0.8
- 5: C1-C2-C3-O4 -64°; C2-C3-O4-C5 102°; C3-O4-C5-O6 3°; O4-C5-O7-C8 178°; C5-O7-C8-C9 -81° | 1.6